Geometry (computed, isolated molecules, Å, at the energy minimum)

27
C8H16O3
H -2.53 2.12 0.38
C 0.38 -0.46 -0.66
H 0.56 -0.41 2.19
H 0.83 -0.30 -1.64
H 1.22 2.36 -0.67
O -0.94 1.45 -1.39
C 1.47 -0.97 0.30
O 0.93 2.14 1.32
O -1.26 0.51 0.72
H -1.43 -0.15 -2.63
H 0.14 -2.03 1.63
H -1.44 2.29 1.78
H -0.38 -1.24 -0.77
H 1.39 -3.00 -0.43
C -2.05 1.59 1.20
H 1.74 -1.72 2.30
H 2.24 -0.20 0.40
C 0.94 -1.30 1.69
C -0.34 0.83 -0.27
H -2.80 1.15 1.85
C 2.12 -2.20 -0.32
C -1.91 0.66 -2.06
H -2.42 1.32 -2.75
H -2.62 0.23 -1.36
C 0.69 1.87 0.17
H 2.93 -2.57 0.31
H 2.54 -1.98 -1.31

Structure: COC(C=O)(CC(C)C)OC